Tautomers (computed, gas phase, 298.15 K, from a machine-learned potential, ±1.9 kJ/mol)

| tautomer A | tautomer B | ΔH (A to B) (kJ/mol) | ΔG (A to B) (kJ/mol) |
| --- | --- | --- | --- |
| C=C(O)C1C=CC=CC1=S | CC(=O)c1ccccc1S | -158.6 | -159.2 |
| CC(=O)C1=CCC=CC1=S | CC(=O)c1ccccc1S | -105.2 | -101.5 |
| C=C(O)C1=CC=CCC1=S | CC(=O)c1ccccc1S | -156.6 | -155.9 |
| CC(=O)C1C=CC=CC1=S | CC(=O)c1ccccc1S | -114.6 | -111.0 |